Relaxed molecules, calculated positions (Å). Atoms in the order of the SMILES, hydrogens last

atom x y z
C1 -4.003 0.463 -1.789
C2 -3.301 0.396 -0.812
C3 -2.405 0.300 0.336
C4 -0.938 0.097 -0.083
N5 -0.844 -1.130 -0.850
C6 -0.492 1.290 -0.846
N7 -0.129 2.216 -1.437
C8 -0.075 -0.023 1.186
C9 1.374 -0.274 0.910
C10 2.342 0.639 0.590
C11 3.613 0.044 0.363
C12 3.588 -1.313 0.518
S13 2.025 -1.868 0.933
H14 -4.632 0.537 -2.641
H15 -2.684 -0.555 0.951
H16 -2.485 1.203 0.943
H17 0.108 -1.285 -1.158
H18 -1.434 -1.074 -1.671
H19 -0.178 0.896 1.764
H20 -0.495 -0.841 1.773
H21 2.147 1.697 0.510
H22 4.502 0.596 0.100
H23 4.401 -2.010 0.413

Bonds of each atom but hydrogen, with their lengths:
C1: C2 1.205, H14 1.062
C2: C1 1.205, C3 1.459
C3: C2 1.459, C4 1.539, H15 1.090, H16 1.091
C4: C3 1.539, N5 1.450, C6 1.485, C8 1.539
N5: C4 1.450, H17 1.013, H18 1.013
C6: C4 1.485, N7 1.157
N7: C6 1.157
C8: C4 1.539, C9 1.496, H19 1.091, H20 1.091
C9: C8 1.496, C10 1.369, S13 1.722
C10: C9 1.369, C11 1.422, H21 1.079
C11: C10 1.422, C12 1.366, H22 1.079
C12: C11 1.366, S13 1.710, H23 1.076
S13: C9 1.722, C12 1.710

Triple bonds: C1#C2, C6#N7
Aromatic bonds: C9:C10, C9:S13, C10:C11, C11:C12, C12:S13

SMILES: C#CC[C@@](N)(C#N)Cc1cccs1

atom x y z
C1 0.110 -2.624 2.872
C2 0.209 -2.615 1.546
C3 -0.321 -1.519 0.688
Cl4 -1.428 -2.276 -0.565
O5 -0.994 -0.584 1.432
C6 -1.260 0.629 0.722
C7 -0.010 1.418 0.510
C8 0.403 1.894 -0.670
S9 -0.480 1.737 -2.171
C10 0.878 1.973 -3.332
H11 0.518 -3.443 3.445
H12 -0.382 -1.822 3.400
H13 0.693 -3.420 1.010
H14 0.460 -1.064 0.075
H15 -1.752 0.398 -0.225
H16 -1.963 1.170 1.353
H17 0.591 1.618 1.388
H18 1.321 2.467 -0.734
H19 1.609 1.174 -3.243
H20 0.443 1.951 -4.327
H21 1.352 2.939 -3.173

Bonds of each atom but hydrogen, with their lengths:
C1: C2 1.330, H11 1.080, H12 1.079
C2: C1 1.330, C3 1.489, H13 1.081
C3: C2 1.489, Cl4 1.835, O5 1.371, H14 1.092
Cl4: C3 1.835
O5: C3 1.371, C6 1.430
C6: O5 1.430, C7 1.493, H15 1.092, H16 1.089
C7: C6 1.493, C8 1.338, H17 1.083
C8: C7 1.338, S9 1.749, H18 1.084
S9: C8 1.749, C10 1.802
C10: S9 1.802, H19 1.087, H20 1.086, H21 1.088

Double bonds: C1=C2, C7=C8

SMILES: C=C[C@@H](Cl)OC/C=C\SC